Bond dissociation enthalpies of C=CC(N)C(=O)NCC(=O)OC, calculated (isolated molecules, 298.15 K, ±0.5 kcal/mol)

{"bond": "C-C", "radicals_formed": "C=C[CH]N + COC(=O)CN[C]=O", "bond_dissociation_enthalpy_kcal_per_mol": 67.4}
{"bond": "C-N", "radicals_formed": "C=C[CH]C(=O)NCC(=O)OC + amino radical ([NH2])", "bond_dissociation_enthalpy_kcal_per_mol": 69.1}
{"bond": "C-H", "radicals_formed": "C=C[C](N)C(=O)NCC(=O)OC + hydrogen atom ([H])", "bond_dissociation_enthalpy_kcal_per_mol": 75.3}
{"bond": "C-H", "radicals_formed": "C=CC(N)C(=O)N[CH]C(=O)OC + hydrogen atom ([H])", "bond_dissociation_enthalpy_kcal_per_mol": 84.2}
{"bond": "C-C", "radicals_formed": "[CH2]NC(=O)C(N)C=C + CO[C]=O", "bond_dissociation_enthalpy_kcal_per_mol": 86.1}
{"bond": "C-C", "radicals_formed": "vinyl radical ([CH]=C) + COC(=O)CNC(=O)[CH]N", "bond_dissociation_enthalpy_kcal_per_mol": 87.2}
{"bond": "C-O", "radicals_formed": "C=CC(N)C(=O)NCC([O])=O + methyl radical ([CH3])", "bond_dissociation_enthalpy_kcal_per_mol": 88.8}
{"bond": "C-N", "radicals_formed": "C=CC(N)C([NH])=O + [CH2]C(=O)OC", "bond_dissociation_enthalpy_kcal_per_mol": 94.5}
{"bond": "C-N", "radicals_formed": "C=CC(N)[C]=O + COC(=O)C[NH]", "bond_dissociation_enthalpy_kcal_per_mol": 97.9}
{"bond": "C-H", "radicals_formed": "[CH2]OC(=O)CNC(=O)C(N)C=C + hydrogen atom ([H])", "bond_dissociation_enthalpy_kcal_per_mol": 99.8}
{"bond": "C-O", "radicals_formed": "C=CC(N)C(=O)NC[C]=O + methoxy radical (C[O])", "bond_dissociation_enthalpy_kcal_per_mol": 100.8}
{"bond": "N-H", "radicals_formed": "C=CC([NH])C(=O)NCC(=O)OC + hydrogen atom ([H])", "bond_dissociation_enthalpy_kcal_per_mol": 101.1}
{"bond": "C-H", "radicals_formed": "C=[C]C(N)C(=O)NCC(=O)OC + hydrogen atom ([H])", "bond_dissociation_enthalpy_kcal_per_mol": 109.3}
{"bond": "N-H", "radicals_formed": "C=CC(N)C(=O)[N]CC(=O)OC + hydrogen atom ([H])", "bond_dissociation_enthalpy_kcal_per_mol": 109.7}
{"bond": "C-H", "radicals_formed": "[CH]=CC(N)C(=O)NCC(=O)OC + hydrogen atom ([H])", "bond_dissociation_enthalpy_kcal_per_mol": 111.8}